# Reaction enthalpies from bond strengths, calculated (gas phase, 298.15 K, bond dissociation enthalpies in kJ/mol, machine-learned potential, ±2 kJ/mol)

CC(C)(Br)CCO + O → OCO + CC(C)(C)Br; broken C-C in CC(C)(Br)CCO 350.2, O-H in O 496.4; formed C-O in OCO 412.8, C-H in CC(C)(C)Br 417.6; ΔH 846.6 - 830.4 = 16.2 kJ/mol

CC(C)(Br)CCc1ccccc1 + S → CC(C)(S)CCc1ccccc1 + Br; broken C-Br in CC(C)(Br)CCc1ccccc1 295.3, S-H in S 380.5; formed C-S in CC(C)(S)CCc1ccccc1 302.9, Br-H in Br 364.7; ΔH 675.8 - 667.6 = 8.2 kJ/mol

CC(C)(Br)Cc1ccccc1 + Cl → CCl + CC(Br)Cc1ccccc1; broken C-C in CC(C)(Br)Cc1ccccc1 369.6, Cl-H in Cl 431.1; formed C-Cl in CCl 349.7, C-H in CC(Br)Cc1ccccc1 407.5; ΔH 800.7 - 757.2 = 43.5 kJ/mol